Relaxed molecules: calculated positions (Å); atoms in the order of the SMILES, hydrogens last

22
C9H11NO
C -2.423 -0.519 -2.874
O -1.663 -1.705 -2.641
C -1.099 -1.784 -1.431
N -1.224 -0.899 -0.539
C -0.524 -1.145 0.712
C 0.456 -0.039 1.008
C 0.038 1.292 0.992
C 0.933 2.314 1.277
C 2.261 2.020 1.580
C 2.685 0.698 1.594
C 1.784 -0.325 1.307
H -2.797 -0.606 -3.888
H -1.791 0.361 -2.768
H -3.243 -0.449 -2.164
H -0.530 -2.707 -1.329
H -1.272 -1.183 1.507
H 0.003 -2.106 0.712
H -0.989 1.518 0.745
H 0.599 3.342 1.263
H 2.957 2.816 1.801
H 3.715 0.459 1.823
H 2.120 -1.355 1.314

Bonds of each atom but hydrogen, with their lengths:
C1: O2 1.428, H12 1.084, H13 1.089, H14 1.087
O2: C1 1.428, C3 1.337
C3: O2 1.337, N4 1.263, H15 1.089
N4: C3 1.263, C5 1.454
C5: N4 1.454, C6 1.507, H16 1.092, H17 1.096
C6: C5 1.507, C7 1.395, C11 1.391
C7: C6 1.395, C8 1.388, H18 1.080
C8: C7 1.388, C9 1.393, H19 1.081
C9: C8 1.393, C10 1.388, H20 1.080
C10: C9 1.388, C11 1.393, H21 1.082
C11: C6 1.391, C10 1.393, H22 1.083

Double bond: C3=N4
Aromatic bonds: C6:C7, C6:C11, C7:C8, C8:C9, C9:C10, C10:C11

SMILES: CO/C=N/Cc1ccccc1

---

19
C7H9NO2
C 3.037 0.884 -1.070
C 1.729 0.260 -0.903
C 0.642 -0.249 -0.780
C -0.685 -0.807 -0.584
C -0.768 -1.784 0.628
C -1.186 -0.594 1.522
C -1.610 0.125 0.246
N -1.348 1.582 0.117
O -0.889 2.181 1.075
O -1.607 2.074 -0.971
H 3.743 0.507 -0.334
H 3.435 0.680 -2.062
H 2.959 1.963 -0.949
H -1.106 -1.153 -1.525
H 0.147 -2.306 0.883
H -1.578 -2.498 0.492
H -0.321 -0.101 1.956
H -1.944 -0.752 2.282
H -2.653 -0.014 -0.022

Bonds of each atom but hydrogen, with their lengths:
C1: C2 1.459, H11 1.087, H12 1.088, H13 1.089
C2: C1 1.459, C3 1.207
C3: C2 1.207, C4 1.453
C4: C3 1.453, C5 1.559, C7 1.553, H14 1.087
C5: C4 1.559, C6 1.546, H15 1.084, H16 1.088
C6: C5 1.546, C7 1.525, H17 1.086, H18 1.085
C7: C4 1.553, C6 1.525, N8 1.486, H19 1.086
N8: C7 1.486, O9 1.220, O10 1.222
O9: N8 1.220
O10: N8 1.222

Double bond: N8=O9
Triple bond: C2#C3

SMILES: CC#C[C@H]1CC[C@H]1[N+](=O)[O-]